Reaction enthalpies from bond strengths, computed (gas phase, 298.15 K, bond dissociation enthalpies in kcal/mol, machine-learned potential, ±0.6 kcal/mol)

NC(=O)C1CC(C=O)CCC1=O + CCl -> C + NC(=O)C1CC(Cl)(C=O)CCC1=O; broken H-C in NC(=O)C1CC(C=O)CCC1=O 88.5, C-Cl in CCl 83.6; formed H-C in C 104.7, C-Cl in NC(=O)C1CC(Cl)(C=O)CCC1=O 73.6; ΔH 172.1 - 178.3 = -6.2 kcal/mol